**Calculated enthalpies of isomers of C5H10O3S (gas phase, 298.15 K, from a machine-learned potential, ±1.7 kJ/mol)**

isomer                        ΔH relative to the lowest isomer listed (kJ/mol)
CC(=O)OCC[S@@](C)=O           0
CS(=O)(=O)[C@@H]1CCCO1        17
CS(=O)(=O)[C@@H]1CC[C@@H]1O   51
CS(=O)(=O)[C@@H]1C[C@H]1CO    78
C[S@@](=O)C1(C)OCCO1          80
CC[C@@H]1O[C@H]1S(C)(=O)=O    102
C[S@@](=O)[C@@H]1O[C@@H]1CCO  165
COC[C@@H]1O[C@H]1[S@@](C)=O   217